Calculated forces (±9 meV/Å), one bond to hydrogen stretched or pressed. Atoms in the order of the SMILES, hydrogens last

| molecule | bond | relaxed length (Å) | length (Å) | force on H, away from its neighbour (meV/Å) | energy above the relaxed shape (meV) |
| --- | --- | --- | --- | --- | --- |
| COS(=O)(=O)OCC(N)=O | N9–H17 | 1.003 | 1.204 | -5159 | 636 |
| CSC[C@@H](C=O)CCl | C1–H11 | 1.088 | 1.001 | 3749 | 150 |